Calculated geometry and vibrations (isolated molecules, Å, at the energy minimum)

CC(=O)N/C=C\C1(O)CC1, C7H11NO2

Harmonic vibrations (cm^-1): 31, 40, 71, 112, 138, 234, 270, 284, 366, 405, 424, 443, 555, 592, 613, 654, 700, 744, 776, 786, 926, 930, 935, 980, 987, 1006, 1008, 1049, 1059, 1077, 1122, 1196, 1243, 1271, 1295, 1318, 1353, 1404, 1426, 1458, 1480, 1495, 1502, 1538, 1717, 1761, 3057, 3136, 3146, 3154, 3156, 3192, 3230, 3240, 3254, 3608, 3805
Zero-point energy: 459.1 kJ/mol
Entropy at 298.15 K (vibrations below 60 cm^-1 counted as 60): 429.4 J/(mol K)
Rotational constants (GHz): 3.314, 0.638, 0.577

21
CC(=O)N/C=C\C1(O)CC1 C7H11NO2
C -3.53 0.25 0.53
C -2.34 1.17 0.64
O -2.46 2.36 0.89
N -1.13 0.59 0.40
C 0.06 1.31 0.44
C 1.27 0.80 0.16
C 1.54 -0.60 -0.23
O 0.67 -1.58 0.30
C 1.99 -0.91 -1.63
C 2.95 -1.04 -0.48
H -4.21 0.46 1.35
H -4.05 0.46 -0.40
H -3.25 -0.80 0.55
H -1.07 -0.40 0.22
H -0.08 2.34 0.72
H 2.11 1.47 0.21
H 0.86 -1.65 1.24
H 1.61 -1.82 -2.06
H 2.10 -0.08 -2.31
H 3.21 -2.04 -0.17
H 3.73 -0.30 -0.37

CC(=O)N/C=C/[C@H]1CS[C@@H](C#CN)c2cccc(NO)c21, C15H17N3O2S

Harmonic vibrations (cm^-1): 27, 36, 41, 48, 51, 71, 102, 110, 122, 144, 159, 176, 192, 207, 250, 266, 275, 298, 311, 321, 334, 339, 354, 377, 398, 422, 448, 468, 500, 530, 541, 560, 588, 623, 635, 642, 690, 702, 722, 748, 759, 783, 791, 812, 848, 855, 878, 894, 914, 970, 984, 987, 1003, 1010, 1029, 1059, 1062, 1074, 1106, 1177, 1185, 1203, 1205, 1212, 1233, 1249, 1258, 1262, 1270, 1296, 1311, 1318, 1320, 1344, 1360, 1382, 1388, 1408, 1467, 1473, 1478, 1497, 1498, 1520, 1544, 1637, 1646, 1651, 1722, 1751, 2325, 3011, 3047, 3054, 3056, 3100, 3123, 3134, 3159, 3180, 3198, 3217, 3236, 3488, 3498, 3623, 3640, 3828
Zero-point energy: 794.5 kJ/mol
Entropy at 298.15 K (vibrations below 60 cm^-1 counted as 60): 631.3 J/(mol K)
Rotational constants (GHz): 0.333, 0.233, 0.201

38
CC(=O)N/C=C/[C@H]1CS[C@@H](C#CN)c2cccc(NO)c21 C15H17N3O2S
C 2.29 1.93 -3.89
C 1.48 1.61 -2.66
O 1.05 2.49 -1.92
N 1.29 0.29 -2.41
C 0.63 -0.20 -1.28
C 0.59 -1.50 -0.97
C -0.06 -2.06 0.27
C 0.97 -2.63 1.25
S 2.11 -1.39 1.87
C 0.93 -0.08 2.42
C 1.37 1.20 1.88
C 1.65 2.25 1.35
N 1.89 3.45 0.76
C -0.53 -0.29 2.04
C -1.45 0.48 2.76
C -2.79 0.48 2.41
C -3.23 -0.27 1.32
C -2.32 -1.04 0.62
N -2.72 -1.86 -0.47
O -4.03 -1.53 -0.93
C -0.97 -1.09 0.99
H 3.29 2.21 -3.58
H 1.84 2.79 -4.38
H 2.34 1.10 -4.59
H 1.72 -0.37 -3.03
H 0.19 0.57 -0.67
H 1.10 -2.22 -1.60
H -0.68 -2.90 -0.04
H 0.45 -3.13 2.06
H 1.60 -3.37 0.75
H 0.99 -0.06 3.50
H 1.66 3.43 -0.23
H 2.81 3.81 0.94
H -1.10 1.10 3.57
H -3.49 1.08 2.97
H -4.27 -0.25 1.02
H -2.12 -1.68 -1.27
H -4.50 -2.36 -0.81

CC(=O)N/C=C\[C@H]1CS[C@H](C#CN)c2cccc(NO)c21, C15H17N3O2S

Harmonic vibrations (cm^-1): 25, 42, 54, 68, 90, 102, 111, 121, 147, 148, 156, 178, 192, 210, 236, 252, 280, 294, 312, 317, 330, 379, 395, 443, 457, 463, 503, 514, 535, 565, 583, 587, 620, 657, 661, 690, 702, 706, 730, 737, 771, 785, 815, 830, 848, 865, 890, 913, 925, 940, 968, 999, 1013, 1024, 1047, 1058, 1063, 1074, 1098, 1159, 1180, 1184, 1200, 1208, 1211, 1255, 1259, 1269, 1278, 1286, 1300, 1339, 1349, 1355, 1379, 1414, 1417, 1448, 1482, 1485, 1489, 1495, 1503, 1545, 1572, 1630, 1643, 1651, 1699, 1742, 2334, 3040, 3044, 3054, 3056, 3107, 3125, 3178, 3185, 3189, 3206, 3218, 3225, 3254, 3500, 3522, 3551, 3643
Zero-point energy: 797.7 kJ/mol
Entropy at 298.15 K (vibrations below 60 cm^-1 counted as 60): 614.7 J/(mol K)
Rotational constants (GHz): 0.458, 0.180, 0.164

38
CC(=O)N/C=C\[C@H]1CS[C@H](C#CN)c2cccc(NO)c21 C15H17N3O2S
C -3.12 -3.20 1.28
C -3.17 -1.91 0.52
O -3.91 -1.75 -0.45
N -2.35 -0.90 0.92
C -1.35 -0.93 1.88
C -0.44 0.05 1.98
C -0.43 1.23 1.03
C 0.44 2.38 1.54
S 2.21 1.97 1.63
C 2.28 0.49 0.54
C 3.68 0.30 0.18
C 4.86 0.17 -0.06
N 6.15 -0.01 -0.41
C 1.33 0.58 -0.64
C 1.76 0.29 -1.93
C 0.84 0.26 -2.97
C -0.50 0.52 -2.73
C -0.92 0.83 -1.44
N -2.32 1.05 -1.15
O -3.15 0.42 -2.11
C -0.01 0.87 -0.38
H -3.34 -3.04 2.34
H -3.86 -3.88 0.86
H -2.13 -3.65 1.21
H -2.42 -0.07 0.32
H -1.35 -1.78 2.55
H 0.30 -0.00 2.76
H -1.45 1.63 0.99
H 0.31 3.24 0.89
H 0.13 2.66 2.55
H 1.97 -0.36 1.15
H 6.64 0.85 -0.63
H 6.68 -0.57 0.24
H 2.80 0.07 -2.11
H 1.17 0.02 -3.97
H -1.24 0.46 -3.52
H -2.54 2.04 -1.24
H -3.53 -0.33 -1.61

CC(=O)N/C=C\N(N)c1ccc(N(C)c2ccsn2)cn1, C13H16N6OS

Harmonic vibrations (cm^-1): 14, 24, 25, 34, 51, 64, 65, 95, 102, 130, 137, 171, 188, 193, 211, 236, 258, 281, 288, 380, 388, 414, 434, 439, 472, 496, 519, 528, 544, 599, 604, 629, 646, 659, 697, 708, 719, 746, 764, 774, 795, 824, 839, 844, 870, 893, 932, 955, 980, 985, 991, 1002, 1025, 1033, 1059, 1072, 1088, 1102, 1149, 1150, 1164, 1179, 1240, 1263, 1287, 1301, 1312, 1328, 1341, 1365, 1384, 1403, 1421, 1427, 1429, 1446, 1470, 1481, 1492, 1494, 1510, 1527, 1532, 1577, 1601, 1656, 1689, 1745, 1754, 3019, 3057, 3114, 3142, 3148, 3159, 3171, 3188, 3215, 3226, 3232, 3244, 3250, 3429, 3533, 3584
Zero-point energy: 764.7 kJ/mol
Entropy at 298.15 K (vibrations below 60 cm^-1 counted as 60): 633.8 J/(mol K)
Rotational constants (GHz): 0.917, 0.086, 0.082

37
CC(=O)N/C=C\N(N)c1ccc(N(C)c2ccsn2)cn1 C13H16N6OS
C 6.41 -2.04 0.96
C 5.15 -2.82 0.70
O 5.16 -4.01 0.43
N 3.99 -2.10 0.77
C 2.74 -2.69 0.60
C 1.57 -2.04 0.57
N 1.38 -0.66 0.72
N 2.29 0.02 1.57
C 0.16 -0.07 0.46
C -0.76 -0.66 -0.43
C -1.97 -0.02 -0.64
C -2.23 1.20 -0.01
N -3.45 1.91 -0.16
C -4.40 1.80 0.95
C -3.99 2.03 -1.42
C -3.21 2.12 -2.62
C -4.02 2.31 -3.69
S -5.64 2.35 -3.18
N -5.30 2.11 -1.58
C -1.23 1.72 0.81
N -0.07 1.10 1.05
H 6.22 -1.01 1.25
H 7.01 -2.05 0.05
H 6.97 -2.54 1.74
H 3.99 -1.13 1.07
H 2.77 -3.76 0.49
H 0.67 -2.62 0.44
H 2.30 0.98 1.25
H 1.87 0.06 2.50
H -0.53 -1.57 -0.94
H -2.71 -0.45 -1.30
H -5.11 2.61 0.89
H -3.84 1.87 1.88
H -4.94 0.85 0.92
H -2.13 2.08 -2.65
H -3.74 2.43 -4.73
H -1.38 2.68 1.29

CC(=O)N/C=C/c1cnc(OC2(C(F)(F)F)CCCCCC2)[nH]1, C15H20F3N3O2

Harmonic vibrations (cm^-1): 13, 20, 22, 37, 49, 68, 74, 76, 101, 123, 135, 165, 192, 216, 231, 249, 254, 273, 291, 312, 319, 336, 359, 387, 400, 422, 452, 476, 487, 497, 498, 510, 528, 577, 603, 624, 636, 646, 668, 700, 744, 767, 784, 794, 815, 829, 842, 864, 869, 906, 932, 964, 976, 984, 1003, 1010, 1024, 1041, 1051, 1058, 1072, 1083, 1117, 1140, 1180, 1183, 1195, 1197, 1208, 1231, 1233, 1236, 1249, 1252, 1284, 1298, 1310, 1313, 1325, 1332, 1360, 1373, 1389, 1396, 1404, 1405, 1408, 1421, 1434, 1477, 1479, 1487, 1491, 1493, 1494, 1498, 1508, 1511, 1517, 1557, 1620, 1727, 1761, 3016, 3018, 3040, 3044, 3052, 3058, 3059, 3066, 3072, 3088, 3090, 3106, 3128, 3142, 3151, 3167, 3215, 3256, 3650, 3667
Zero-point energy: 915.2 kJ/mol
Entropy at 298.15 K (vibrations below 60 cm^-1 counted as 60): 656.1 J/(mol K)
Rotational constants (GHz): 0.608, 0.106, 0.098

43
CC(=O)N/C=C/c1cnc(OC2(C(F)(F)F)CCCCCC2)[nH]1 C15H20F3N3O2
C -3.58 6.43 2.86
C -3.05 5.30 2.02
O -2.97 5.36 0.81
N -2.65 4.19 2.72
C -2.13 3.07 2.08
C -1.73 1.96 2.73
C -1.19 0.79 2.08
C -0.80 -0.42 2.60
N -0.36 -1.28 1.61
C -0.47 -0.58 0.52
O -0.24 -0.99 -0.75
C 1.12 -1.18 -1.20
C 1.84 0.17 -1.09
F 1.11 1.17 -1.60
F 2.12 0.49 0.17
F 3.00 0.14 -1.76
C 1.85 -2.22 -0.37
C 1.36 -3.65 -0.58
C 2.10 -4.39 -1.70
C 1.82 -3.89 -3.11
C 2.03 -2.40 -3.33
C 0.94 -1.54 -2.68
N -0.97 0.66 0.73
H -4.55 6.73 2.46
H -2.91 7.28 2.75
H -3.68 6.18 3.91
H -2.74 4.19 3.72
H -2.09 3.18 1.01
H -1.80 1.91 3.81
H -0.81 -0.72 3.64
H 1.74 -1.94 0.67
H 2.92 -2.16 -0.61
H 1.50 -4.20 0.35
H 0.28 -3.65 -0.77
H 3.17 -4.33 -1.50
H 1.84 -5.45 -1.65
H 2.46 -4.45 -3.80
H 0.79 -4.14 -3.38
H 2.00 -2.20 -4.40
H 3.02 -2.09 -2.99
H 0.80 -0.61 -3.24
H -0.01 -2.07 -2.74
H -1.10 1.36 0.01